Electron affinities of radicals (computed, isolated molecules, 298.15 K, ±0.02 eV)

radical,anion,electron affinity (eV)
C=COC(=O)C[CH]C#N,C=COC(=O)C[CH-]C#N,1.803
CCC1CCC([O])CC1,CCC1CCC([O-])CC1,1.962
CCc1cc(SC)ccc1C=N[O],CCc1cc(SC)ccc1C=N[O-],2.022
[CH2]C(=O)NC=Cc1ccccc1,[CH2-]C(=O)NC=Cc1ccccc1,2.140
COC1=C(F)N=C(CO)[N]1,COc1[n-]c(CO)nc1F,2.329
[CH2]S(=O)(=O)c1coc(C)n1,[CH2-]S(=O)(=O)c1coc(C)n1,2.401
CC(=O)[N]C=Cc1ccccc1,CC(=O)[N-]C=Cc1ccccc1,2.492
C=COC(=O)[CH]CC#N,C=COC(=O)[CH-]CC#N,2.597
COc1[nH]c(C[O])nc1F,COc1[nH]c(C[O-])nc1F,2.650
[CH2]S(=O)(=O)CSSCc1ccc(Cl)cc1,[CH2-]S(=O)(=O)CSSCc1ccc(Cl)cc1,2.803
CCO[CH]C(=O)c1cnc(C#N)nc1OC(CC)CO,CCO[CH-]C(=O)c1cnc(C#N)nc1OC(CC)CO,2.838
CN(C)CC(=N)[O],CN(C)CC(=N)[O-],2.897
CS(=O)(=O)[CH]SSCc1ccc(Cl)cc1,CS(=O)(=O)[CH-]SSCc1ccc(Cl)cc1,2.969
NC(=S)[N]c1ccncc1,NC(=S)[N-]c1ccncc1,3.238
O=S(=O)([N]c1ccccc1C(F)F)c1c[nH]cn1,O=S(=O)([N-]c1ccccc1C(F)F)c1c[nH]cn1,3.291
[NH]C(=S)Nc1ccncc1,[NH-]C(=S)Nc1ccncc1,3.363
C=CC1=N[N]C(C#N)=C1,C=Cc1cc(C#N)[n-]n1,3.627
O=S(=O)(Nc1ccccc1C(F)F)C1=C[N]C=N1,O=S(=O)(Nc1ccccc1C(F)F)c1c[n-]cn1,3.942